Conformers, calculated (isolated molecules, atoms numbered as in the SMILES, hydrogens last, ±0.004 eV):

C=C[C@H]1COCN[C@H](C(C)=O)[C@H]1CN

conformer: shape | relative energy (eV)
1: C1-C2-C3-C4 -135°; N7-C8-C9-C10 81°; C8-C12-C13-N14 -49°; C12-C13-N14-H31 178° | 0.000
2: C1-C2-C3-C4 128°; N7-C8-C9-C10 -55°; C8-C12-C13-N14 -170°; C12-C13-N14-H31 -168° | 0.046
3: C1-C2-C3-C4 -11°; N7-C8-C9-C10 73°; C8-C12-C13-N14 67°; C12-C13-N14-H31 81° | 0.048
4: C1-C2-C3-C4 127°; N7-C8-C9-C10 -64°; C8-C12-C13-N14 -173°; C12-C13-N14-H31 -85° | 0.061
5: C1-C2-C3-C4 -1°; N7-C8-C9-C10 87°; C8-C12-C13-N14 -52°; C12-C13-N14-H31 -60° | 0.109

C=C[C@H]1COCN[C@H](C(C)=O)[C@@H]1CN

1: C1-C2-C3-C4 127°; N7-C8-C9-C10 -175°; C8-C12-C13-N14 170°; C12-C13-N14-H31 -70°; hydrogen bond N7-H···O11 2.12 Å | 0.000
2: C1-C2-C3-C4 -6°; N7-C8-C9-C10 -178°; C8-C12-C13-N14 65°; C12-C13-N14-H31 -148°; hydrogen bond N7-H···O11 2.10 Å | 0.031
3: C1-C2-C3-C4 123°; N7-C8-C9-C10 -172°; C8-C12-C13-N14 154°; C12-C13-N14-H31 178°; hydrogen bond N7-H···O11 2.11 Å | 0.039
4: C1-C2-C3-C4 119°; N7-C8-C9-C10 94°; C8-C12-C13-N14 44°; C12-C13-N14-H31 68° | 0.105
5: C1-C2-C3-C4 107°; N7-C8-C9-C10 17°; C8-C12-C13-N14 -80°; C12-C13-N14-H31 -74°; hydrogen bond N14-H···O11 2.09 Å | 0.171

C=C[C@H]1COCN[C@@H](C(C)=O)[C@H]1CN

1: C1-C2-C3-C4 123°; N7-C8-C9-C10 -23°; C8-C12-C13-N14 -39°; C12-C13-N14-H31 179° | 0.000
2: C1-C2-C3-C4 -156°; N7-C8-C9-C10 177°; C8-C12-C13-N14 -56°; C12-C13-N14-H31 -157°; hydrogen bond N7-H···O11 2.10 Å | 0.130
3: C1-C2-C3-C4 -10°; N7-C8-C9-C10 -140°; C8-C12-C13-N14 49°; C12-C13-N14-H31 153°; hydrogen bond N7-H···N14 2.06 Å | 0.175
4: C1-C2-C3-C4 104°; N7-C8-C9-C10 -136°; C8-C12-C13-N14 67°; C12-C13-N14-H31 61°; hydrogen bond N7-H···O11 2.16 Å | 0.188
5: C1-C2-C3-C4 -6°; N7-C8-C9-C10 174°; C8-C12-C13-N14 -143°; C12-C13-N14-H31 76°; hydrogen bond N7-H···O11 2.11 Å | 0.196

Cc1ccc(C[C@H](Br)c2ccc(C#N)cc2)cc1

1: C4-C5-C6-C7 -95°; C5-C6-C7-Br8 -176°; C6-C7-C9-C10 -110° | 0.000
2: C4-C5-C6-C7 -93°; C5-C6-C7-Br8 -175°; C6-C7-C9-C10 -111° | 0.000
3: C4-C5-C6-C7 81°; C5-C6-C7-Br8 -175°; C6-C7-C9-C10 -107° | 0.000
4: C4-C5-C6-C7 -88°; C5-C6-C7-Br8 71°; C6-C7-C9-C10 -96° | 0.051
5: C4-C5-C6-C7 -89°; C5-C6-C7-Br8 70°; C6-C7-C9-C10 -95° | 0.051